Bond strengths, computed (isolated molecules, 298.15 K, some bonds left out, ±2 kJ/mol):

CC(C)C(O)C(=O)CC#N:

bond: radicals formed; bond dissociation enthalpy (kJ/mol)
C-C: isopropyl radical, C[CH]C + N#CCC(=O)[CH]O; 285.6
C-C: CC(C)C(O)[C]=O + [CH2]C#N; 315.6
C-H: CC(C)[C](O)C(=O)CC#N + hydrogen atom, [H]; 330.2
C-C: CC(C)[CH]O + N#CC[C]=O; 347.8
C-O: CC(C)[CH]C(=O)CC#N + hydroxyl radical, [OH]; 361.4
C-C: methyl radical, [CH3] + C[CH]C(O)C(=O)CC#N; 367.0
C-H: CC(C)C(O)C(=O)[CH]C#N + hydrogen atom, [H]; 375.1
C-H: C[C](C)C(O)C(=O)CC#N + hydrogen atom, [H]; 401.0
C-H: [CH2]C(C)C(O)C(=O)CC#N + hydrogen atom, [H]; 420.4
O-H: CC(C)C([O])C(=O)CC#N + hydrogen atom, [H]; 448.2
C-C: [CH2]C(=O)C(O)C(C)C + [C]#N; 462.5

CC(C)C(O)C(=O)CC(C)(C)C:

C-C: isopropyl radical, C[CH]C + CC(C)(C)CC(=O)[CH]O; 293.4
C-H: CC(C)[C](O)C(=O)CC(C)(C)C + hydrogen atom, [H]; 329.1
C-C: [CH2]C(=O)C(O)C(C)C + tert-butyl radical, C[C](C)C; 337.0
C-C: CC(C)[CH]O + CC(C)(C)C[C]=O; 341.0
C-C: C[C](C)CC(=O)C(O)C(C)C + methyl radical, [CH3]; 360.8
C-C: CC(C)C(O)[C]=O + [CH2]C(C)(C)C; 361.2
C-C: methyl radical, [CH3] + C[CH]C(O)C(=O)CC(C)(C)C; 372.4
C-O: CC(C)[CH]C(=O)CC(C)(C)C + hydroxyl radical, [OH]; 373.0
C-H: CC(C)C(O)C(=O)[CH]C(C)(C)C + hydrogen atom, [H]; 384.4
C-H: C[C](C)C(O)C(=O)CC(C)(C)C + hydrogen atom, [H]; 405.2
C-H: [CH2]C(C)(C)CC(=O)C(O)C(C)C + hydrogen atom, [H]; 428.2
C-H: [CH2]C(C)C(O)C(=O)CC(C)(C)C + hydrogen atom, [H]; 428.7
O-H: CC(C)C([O])C(=O)CC(C)(C)C + hydrogen atom, [H]; 446.0

CC(C)CC(=O)C(O)C1CO1:

C-C: CC(C)CC(=O)[CH]O + [CH]1CO1; 325.4
C-C: CC(C)C[C]=O + O[CH]C1CO1; 325.6
C-C: isopropyl radical, C[CH]C + [CH2]C(=O)C(O)C1CO1; 342.4
C-H: CC(C)CC(=O)[C](O)C1CO1 + hydrogen atom, [H]; 342.7
C-C: [CH2]C(C)C + O=[C]C(O)C1CO1; 365.3
C-O: CC(C)CC(=O)[CH]C1CO1 + hydroxyl radical, [OH]; 369.1
C-C: methyl radical, [CH3] + C[CH]CC(=O)C(O)C1CO1; 370.7
C-H: CC(C)[CH]C(=O)C(O)C1CO1 + hydrogen atom, [H]; 381.1
C-H: C[C](C)CC(=O)C(O)C1CO1 + hydrogen atom, [H]; 403.3
C-H: [CH2]C(C)CC(=O)C(O)C1CO1 + hydrogen atom, [H]; 425.8
C-H: CC(C)CC(=O)C(O)[C]1CO1 + hydrogen atom, [H]; 432.2
C-H: CC(C)CC(=O)C(O)C1[CH]O1 + hydrogen atom, [H]; 438.5
O-H: CC(C)CC(=O)C([O])C1CO1 + hydrogen atom, [H]; 449.6

CC(C)CC(=O)C(O)CC(=O)O:

C-C: CC(C)CC(=O)[CH]O + [CH2]C(=O)O; 282.9
C-C: CC(C)C[C]=O + O=C(O)C[CH]O; 331.2
C-H: CC(C)CC(=O)[C](O)CC(=O)O + hydrogen atom, [H]; 336.6
C-C: isopropyl radical, C[CH]C + [CH2]C(=O)C(O)CC(=O)O; 341.0
C-C: [CH2]C(C)C + O=[C]C(O)CC(=O)O; 359.4
C-C: methyl radical, [CH3] + C[CH]CC(=O)C(O)CC(=O)O; 368.8
C-O: CC(C)CC(=O)[CH]CC(=O)O + hydroxyl radical, [OH]; 372.4
C-H: CC(C)[CH]C(=O)C(O)CC(=O)O + hydrogen atom, [H]; 380.7
C-C: [CH2]C(O)C(=O)CC(C)C + O=[C]O; 387.6
C-H: CC(C)CC(=O)C(O)[CH]C(=O)O + hydrogen atom, [H]; 393.8
C-H: C[C](C)CC(=O)C(O)CC(=O)O + hydrogen atom, [H]; 401.8
C-H: [CH2]C(C)CC(=O)C(O)CC(=O)O + hydrogen atom, [H]; 427.7
O-H: CC(C)CC(=O)C([O])CC(=O)O + hydrogen atom, [H]; 442.6
C-O: CC(C)CC(=O)C(O)C[C]=O + hydroxyl radical, [OH]; 460.6
O-H: CC(C)CC(=O)C(O)CC([O])=O + hydrogen atom, [H]; 462.2

CC(O)C(=O)Cc1ccc([N+](=O)[O-])cc1:

C-C: methyl radical, [CH3] + O=C([CH]O)Cc1ccc([N+](=O)[O-])cc1; 300.5
C-C: CC(O)[C]=O + [CH2]c1ccc([N+](=O)[O-])cc1; 302.1
C-H: C[C](O)C(=O)Cc1ccc([N+](=O)[O-])cc1 + hydrogen atom, [H]; 323.6
C-C: C[CH]O + O=[C]Cc1ccc([N+](=O)[O-])cc1; 342.0
C-H: CC(O)C(=O)[CH]c1ccc([N+](=O)[O-])cc1 + hydrogen atom, [H]; 349.9
C-O: C[CH]C(=O)Cc1ccc([N+](=O)[O-])cc1 + hydroxyl radical, [OH]; 366.1
C-C: [CH2]C(=O)C(C)O + O=[N+]([O-])c1cc[c]cc1; 405.0
C-H: [CH2]C(O)C(=O)Cc1ccc([N+](=O)[O-])cc1 + hydrogen atom, [H]; 428.6
O-H: CC([O])C(=O)Cc1ccc([N+](=O)[O-])cc1 + hydrogen atom, [H]; 444.9
C-H: CC(O)C(=O)Cc1[c]cc([N+](=O)[O-])cc1 + hydrogen atom, [H]; 474.3
C-H: CC(O)C(=O)Cc1c[c]c([N+](=O)[O-])cc1 + hydrogen atom, [H]; 483.7

CCC(=O)C(O)OC(F)(F)F:

C-C: CC[C]=O + O[CH]OC(F)(F)F; 346.2
C-O: CCC(=O)[CH]O + [O]C(F)(F)F; 349.1
C-C: methyl radical, [CH3] + [CH2]C(=O)C(O)OC(F)(F)F; 352.9
C-H: CCC(=O)[C](O)OC(F)(F)F + hydrogen atom, [H]; 359.6
C-C: ethyl radical, [CH2]C + O=[C]C(O)OC(F)(F)F; 377.1
C-H: C[CH]C(=O)C(O)OC(F)(F)F + hydrogen atom, [H]; 378.0
C-O: CCC(=O)[CH]OC(F)(F)F + hydroxyl radical, [OH]; 389.4
C-O: CCC(=O)C([O])O + F[C](F)F; 414.3
C-H: [CH2]CC(=O)C(O)OC(F)(F)F + hydrogen atom, [H]; 427.1
O-H: CCC(=O)C([O])OC(F)(F)F + hydrogen atom, [H]; 439.6
C-F: CCC(=O)C(O)O[C](F)F + fluorine atom, [F]; 534.3

CCC(=O)C(O)[Si](C)(C)C:

C-Si: CCC(=O)[CH]O + C[Si](C)C; 298.0
C-H: CCC(=O)[C](O)[Si](C)(C)C + hydrogen atom, [H]; 332.1
C-C: CC[C]=O + C[Si](C)(C)[CH]O; 332.5
C-C: methyl radical, [CH3] + [CH2]C(=O)C(O)[Si](C)(C)C; 352.8
C-C: ethyl radical, [CH2]C + C[Si](C)(C)C(O)[C]=O; 357.9
C-O: CCC(=O)[CH][Si](C)(C)C + hydroxyl radical, [OH]; 363.0
C-H: C[CH]C(=O)C(O)[Si](C)(C)C + hydrogen atom, [H]; 380.7
C-Si: CCC(=O)C(O)[Si](C)C + methyl radical, [CH3]; 386.3
O-H: CCC(=O)C([O])[Si](C)(C)C + hydrogen atom, [H]; 400.7
C-H: [CH2][Si](C)(C)C(O)C(=O)CC + hydrogen atom, [H]; 424.1
C-H: [CH2]CC(=O)C(O)[Si](C)(C)C + hydrogen atom, [H]; 424.9

CCC(O)C(C)=O:

C-C: ethyl radical, [CH2]C + CC(=O)[CH]O; 299.7
C-H: CC[C](O)C(C)=O + hydrogen atom, [H]; 331.6
C-C: CC[CH]O + acetyl radical, C[C]=O; 344.4
C-C: CCC(O)[C]=O + methyl radical, [CH3]; 364.6
C-O: CC[CH]C(C)=O + hydroxyl radical, [OH]; 375.2
C-C: methyl radical, [CH3] + [CH2]C(O)C(C)=O; 378.4
C-H: [CH2]C(=O)C(O)CC + hydrogen atom, [H]; 403.7
C-H: C[CH]C(O)C(C)=O + hydrogen atom, [H]; 415.9
C-H: [CH2]CC(O)C(C)=O + hydrogen atom, [H]; 423.8
O-H: CCC([O])C(C)=O + hydrogen atom, [H]; 449.0